# Bond lengths and angles of O=C(O)[C@H]1OCC[C@@H]2[C@H](F)CS[C@@H]3CCNC[C@@]312 (computed, isolated molecules, atoms numbered as in the SMILES, hydrogens last)

bond	length (Å)
O1=C2	1.207
C2-O3	1.343
C2-C4	1.525
C4-O5	1.417
O5-C6	1.428
C6-C7	1.521
C7-C8	1.528
C8-C9	1.536
C9-F10	1.397
C9-C11	1.511
C11-S12	1.817
S12-C13	1.819
C13-C14	1.528
C14-C15	1.521
C15-N16	1.458
N16-C17	1.453
C17-C18	1.535
C18-C4	1.557
C18-C8	1.550
C18-C13	1.542
O3-H19	0.966
C4-H20	1.086
C6-H21	1.092
C6-H22	1.089
C7-H23	1.089
C7-H24	1.088
C8-H25	1.094
C9-H26	1.091
C11-H27	1.088
C11-H28	1.085
C13-H29	1.094
C14-H30	1.091
C14-H31	1.091
C15-H32	1.101
C15-H33	1.089
N16-H34	1.010
C17-H35	1.088
C17-H36	1.101

angle	value (degrees)
O1-C2-O3	122.5
O1-C2-C4	126.0
O3-C2-C4	111.2
C2-C4-O5	107.4
C2-C4-C18	116.2
O5-C4-C18	113.2
C4-O5-C6	116.5
O5-C6-C7	112.8
C6-C7-C8	112.5
C7-C8-C9	114.8
C7-C8-C18	109.7
C9-C8-C18	113.7
C8-C9-F10	108.4
C8-C9-C11	117.1